Calculated hydrolysis of the C(=O)-O bond with O by substituent (isolated molecules, 298.15 K, from a machine-learned potential, ±0.7 kcal/mol)

substituent,molecule,product,reaction enthalpy (kcal/mol)
phenoxy,CC(COc1ccccc1)OC(=O)CC=O,CC(O)COc1ccccc1 + O=CCC(=O)O,2.4
dimethylamino,CC(CN(C)C)OC(=O)CC=O,CC(O)CN(C)C + O=CCC(=O)O,2.7
ethynyl,C#CCC(C)OC(=O)CC=O,C#CCC(C)O + O=CCC(=O)O,3.2
chloromethyl,CC(CCCl)OC(=O)CC=O,CC(O)CCCl + O=CCC(=O)O,4.2
silyl,CC(C[SiH3])OC(=O)CC=O,CC(O)C[SiH3] + O=CCC(=O)O,4.6
H,CC(C)OC(=O)CC=O,CC(C)O + O=CCC(=O)O,5.0
cyclobutyl,CC(CC1CCC1)OC(=O)CC=O,CC(O)CC1CCC1 + O=CCC(=O)O,5.6
allyl,C=CCCC(C)OC(=O)CC=O,C=CCCC(C)O + O=CCC(=O)O,5.7